## Geometry (computed, isolated molecules, Å, at the energy minimum)

### O=C(Oc1ccccc1)c1cscn1, C10H7NO2S

Rotational constants (GHz): 2.435, 0.267, 0.252

21
O=C(Oc1ccccc1)c1cscn1 C10H7NO2S
C 0.34 -3.38 -0.14
C -1.09 2.33 0.19
H 3.40 -2.15 -0.91
C 2.36 -2.16 -0.60
H -0.21 -4.31 -0.08
C -0.36 1.17 -0.39
H -1.34 -2.17 0.48
C 1.67 -3.37 -0.53
C -0.31 -2.19 0.17
C 1.73 -0.97 -0.29
C 0.40 -1.00 0.09
C -2.20 3.45 1.70
H 2.26 -0.03 -0.35
H -2.69 3.68 2.63
O 0.08 1.16 -1.51
O -0.27 0.16 0.50
H 2.17 -4.30 -0.77
C -1.27 3.48 -0.53
H -0.93 3.68 -1.53
N -1.62 2.31 1.45
S -2.14 4.60 0.41

### O=C(Oc1ccccc1/C=N/O)c1nnno1, C9H6N4O4

Rotational constants (GHz): 0.948, 0.314, 0.260

23
O=C(Oc1ccccc1/C=N/O)c1nnno1 C9H6N4O4
N -1.65 0.68 -4.49
O -1.22 2.14 -2.97
H -2.31 -1.61 1.12
C 1.22 -0.71 2.38
H 2.50 1.61 -2.33
C -0.94 -1.69 2.79
N -1.46 1.91 -4.34
C 1.86 0.29 0.24
C -1.29 0.93 -2.43
N 1.63 0.73 -0.94
O 2.79 1.29 -1.47
C -1.33 -1.36 1.50
O -1.17 1.73 -0.21
C 0.85 -0.37 1.07
H -1.63 -2.20 3.45
C -0.44 -0.71 0.66
H 0.65 -1.60 4.24
C 0.34 -1.36 3.23
N -1.55 -0.00 -3.29
H 2.86 0.40 0.67
C -1.09 0.81 -0.96
H 2.21 -0.46 2.72
O -0.85 -0.47 -0.65